**Reaction thermochemistry, computed (gas phase, 298.15 K, from a machine-learned potential, ±0.03 eV)**

reaction: type | reaction enthalpy (eV) | ΔG (eV)
- N#Cc1ccc(CSCC=O)cc1 + chlorine (ClCl) -> N#Cc1ccc(C(Cl)SCC=O)cc1 + hydrogen chloride (Cl): chlorination of a saturated carbon | -1.098 | -1.074
- N#Cc1ccc(CSCC=O)cc1 + hydrogen ([H][H]) -> N#Cc1ccc(CSCCO)cc1: hydrogenation of the C=O bond | -0.721 | -0.344
- N#Cc1ccc(CSCC=O)cc1 + nitric acid (O[N+](=O)[O-]) -> N#Cc1ccc(CSCC=O)c([N+](=O)[O-])c1 + water (O): nitration of the aromatic ring with nitric acid | -1.107 | -1.027
- N#Cc1ccc(CSCC=O)cc1 + methanol (CO) -> COC(O)CSCc1ccc(C#N)cc1: addition of methanol to the carbonyl group | -0.605 | -0.023